Reaction thermochemistry, computed (isolated molecules, 298.15 K, from a machine-learned potential, ±0.02 eV)

| reaction | type | ΔH (eV) | ΔG (eV) |
| --- | --- | --- | --- |
| NC1CC(=O)N(C=O)C1 + OO (hydrogen peroxide) = NC1CC(=O)N(C(=O)O)C1 + O (water) | oxidation of the C(=O)-H group with hydrogen peroxide | -3.701 | -3.616 |
| NC1CC(=O)N(C=O)C1 + ClCl (chlorine) = NC1CN(C=O)C(=O)C1Cl + Cl (hydrogen chloride) | chlorination of a saturated carbon | -1.145 | -1.120 |
| Nc1coc(C(=O)O)n1 + ClCl (chlorine) = Nc1nc(C(=O)O)oc1Cl + Cl (hydrogen chloride) | chlorination of the aromatic ring | -1.101 | -1.084 |
| Nc1coc(C(=O)O)n1 = Nc1cocn1 + O=C=O (carbon dioxide) | loss of carbon dioxide | -0.360 | -0.826 |
| O=NOC[SiH3] + O (water) = OC[SiH3] + O=NO | hydrolysis of the nitrite | 0.272 | 0.237 |
| O=NOC[SiH3] + ClCl (chlorine) = O=NOC([SiH3])Cl + Cl (hydrogen chloride) | chlorination of a saturated carbon | -1.293 | -1.264 |
| CC(CCF)C(N)=O + O (water) = CC(CCF)C(=O)O + N (ammonia) | hydrolysis of the C(=O)-N bond | 0.060 | 0.063 |
| CC(CCF)C(N)=O + C (methane) = CCC(C)C(N)=O + CF (fluoromethane) | exchange of groups with methane | 0.299 | 0.215 |
| SN1CCCCC1 + ClCl (chlorine) = SN1CCC(Cl)CC1 + Cl (hydrogen chloride) | chlorination of a saturated carbon | -1.367 | -1.339 |
| SN1CCCCC1 + ClCl (chlorine) = SN1CCCCC1Cl + Cl (hydrogen chloride) | chlorination of a saturated carbon | -1.288 | -1.256 |
| COCOC(=O)CBr + C (methane) = CCBr (bromoethane) + COCOC=O | exchange of groups with methane | 0.231 | 0.139 |
| COCOC(=O)CBr + ClCl (chlorine) = O=C(CBr)OCOCCl + Cl (hydrogen chloride) | chlorination of a saturated carbon | -1.312 | -1.274 |
| CSc1cccc(O)c1 + ClCl (chlorine) = CSc1cc(O)ccc1Cl + Cl (hydrogen chloride) | chlorination of the aromatic ring | -1.171 | -1.154 |
| CSc1cccc(O)c1 + O[N+](=O)[O-] (nitric acid) = CSc1cccc(O)c1[N+](=O)[O-] + O (water) | nitration of the aromatic ring with nitric acid | -1.150 | -1.064 |
| C#CC=CCC#N + Br (hydrogen bromide) = C#CCC(Br)CC#N | addition of hydrogen bromide to the C=C bond | -0.631 | -0.156 |
| C#CC=CCC#N + O (water) = C#CCC(O)CC#N | addition of water to the C=C bond | -0.467 | 0.026 |
| NC(=O)C1CC(Cl)C1 + O (water) = N (ammonia) + O=C(O)C1CC(Cl)C1 | hydrolysis of the C(=O)-N bond | 0.057 | 0.076 |
| NC(=O)C1CC(Cl)C1 + O (water) = NC(=O)C1CC(O)C1 + Cl (hydrogen chloride) | exchange of chlorine for hydroxyl | 0.135 | 0.194 |
| COS(=O)(=O)OCS + O (water) = COS(=O)(=O)O + OCS | hydrolysis of the sulfonate or sulfate | 0.075 | 0.019 |
| COS(=O)(=O)OCS + ClCl (chlorine) = COS(=O)(=O)OC(S)Cl + Cl (hydrogen chloride) | chlorination of a saturated carbon | -1.137 | -1.094 |
| CC(C)(C)C=N + ClCl (chlorine) = CC(C)(C=N)CCl + Cl (hydrogen chloride) | chlorination of a saturated carbon | -1.240 | -1.216 |
| CC(C)(C)C=N + C (methane) = CC (ethane) + CC(C)C=N | exchange of groups with methane | 0.232 | 0.171 |
| CC(=O)NCC#CBr + C (methane) = C#CBr (bromoacetylene) + CCNC(C)=O | exchange of groups with methane | 0.182 | 0.167 |
| CC(=O)NCC#CBr + [H][H] (hydrogen) = CC(=O)NCC=CBr | hydrogenation of the C#C bond to C=C | -2.148 | -1.731 |